## Calculated geometry (gas phase, Å, at the energy minimum)

### N#CCc1ccc(CC(=O)O)cc1, C10H9NO2

Rotational constants (GHz): 2.305, 0.350, 0.326

22
C10H9NO2
C 0.90 -2.35 0.72
H 3.91 -2.10 -0.29
N -3.07 2.77 -2.70
H 0.66 -3.09 -0.04
C -1.08 0.34 -1.11
C -0.33 1.23 0.99
H -0.51 -1.69 -1.51
H 0.57 -2.72 1.70
O 2.97 -2.29 -0.42
C -1.66 2.74 -0.50
C -2.45 2.76 -1.72
C -0.46 -0.87 -0.80
C 0.22 -1.04 0.39
H 0.81 -0.09 2.23
C 2.39 -2.16 0.79
H -0.28 2.05 1.69
H -2.31 3.03 0.33
H -1.61 0.45 -2.04
H -0.89 3.51 -0.58
C -1.02 1.40 -0.21
O 3.00 -1.88 1.79
C 0.28 0.02 1.29

### c1ccc([C@H]2CC[C@H](c3ccco3)CC2)cc1, C16H18O

Rotational constants (GHz): 1.948, 0.179, 0.176

35
C16H18O
H 3.42 -1.38 0.71
C 4.42 -1.39 -2.52
H -4.54 1.71 0.11
C 2.20 -0.73 -0.92
H -0.48 -1.03 -1.46
H 5.27 -1.65 -3.14
H -2.05 0.86 -0.60
H -0.74 2.52 0.69
H -0.23 1.27 1.81
H -5.78 1.89 2.55
C 1.02 -0.38 -0.06
C -1.74 0.62 0.42
C 0.68 1.11 -0.13
C -4.78 1.54 2.35
C -1.40 -0.87 0.49
C -0.21 -1.22 -0.41
C 3.37 -1.24 -0.36
C -0.50 1.46 0.77
C 3.26 -0.88 -3.10
H 1.29 -0.61 0.98
C -3.88 1.09 3.25
H 0.43 1.37 -1.17
H 5.36 -1.97 -0.69
C -2.89 0.95 1.30
C 2.16 -0.56 -2.31
H -3.90 0.98 4.32
H 0.03 -2.28 -0.33
C 4.47 -1.57 -1.15
C -4.13 1.45 1.07
H 3.21 -0.74 -4.17
O -2.72 0.73 2.64
H -2.27 -1.46 0.20
H -1.16 -1.13 1.52
H 1.55 1.70 0.14
H 1.27 -0.16 -2.78

### CS(=O)(=O)[C@@H]1C[C@H]2NCc3c(ncn3CO)[C@H]12, C10H15N3O3S

Rotational constants (GHz): 0.899, 0.285, 0.241

32
C10H15N3O3S
C 1.03 -0.74 0.06
H -4.21 -1.54 1.63
C -1.57 -1.07 -1.29
H -4.20 0.76 1.40
C 2.26 -0.84 -1.71
N -2.33 0.08 0.90
N -0.39 0.41 1.94
C -3.76 0.08 0.67
H 3.40 1.62 1.85
H 1.23 -1.77 0.39
S 2.62 1.59 -0.37
H -3.97 0.45 -0.33
C 2.55 2.06 1.33
O 3.94 1.85 -0.87
H 2.66 -0.30 -2.56
C 0.75 -0.76 -1.44
H 2.65 -1.85 -1.68
H 2.63 3.14 1.33
N -0.33 -1.62 -1.87
H -2.23 1.06 2.80
H -1.96 -0.32 -1.98
C -1.36 -0.44 0.07
H 0.45 0.26 -1.71
O 1.49 2.16 -1.04
C -1.69 0.58 2.00
H -2.32 -1.87 -1.23
C 2.44 -0.18 -0.29
H 1.61 1.73 1.75
O -4.31 -1.21 0.73
C -0.18 -0.22 0.73
H -0.18 -2.55 -1.50
H 3.27 -0.53 0.31

### O[C@@H](c1ccccc1)c1cncnn1, C10H9N3O

Rotational constants (GHz): 1.466, 0.446, 0.402

23
C10H9N3O
C 1.55 0.12 0.63
H -0.65 -2.08 0.12
C -0.93 0.78 -1.65
H 2.65 0.97 4.04
H 1.62 0.44 -1.46
N 2.46 -0.63 1.24
C -0.33 -0.26 -0.96
C 1.17 -0.30 -0.77
C -3.10 -0.16 -1.23
C 1.01 1.23 1.28
H -3.11 -1.99 -0.11
C 2.31 0.75 3.04
H -2.77 1.65 -2.34
C -2.50 -1.21 -0.54
N 1.39 1.56 2.50
N 2.86 -0.32 2.48
H -4.17 -0.13 -1.34
H 2.34 -1.78 -0.39
C -2.31 0.84 -1.79
C -1.12 -1.26 -0.40
O 1.67 -1.58 -1.06
H 0.25 1.85 0.80
H -0.31 1.55 -2.10

### C#CCOC(=O)[C@@]12CCC[C@@H]1CC[C@@H]2F, C12H15FO2

Rotational constants (GHz): 1.074, 0.402, 0.357

30
C12H15FO2
O 0.78 -1.35 -1.07
C -1.17 2.22 0.21
C 2.38 -2.26 -2.51
H 0.31 1.23 -1.01
H -0.43 -1.18 2.36
H 0.57 -3.19 -1.99
H 0.40 -1.80 -3.06
H -1.18 2.59 1.24
H 1.00 -1.30 1.32
C 0.96 -2.20 -2.21
C 1.17 1.43 0.97
H 1.65 0.45 2.87
H -2.53 1.14 -1.09
H 4.59 -2.38 -3.03
O -1.42 -1.61 -1.36
C 3.55 -2.33 -2.79
C -0.01 1.23 0.03
H 2.08 1.01 0.53
H -3.35 1.82 0.32
C -0.62 -0.17 0.42
C -2.10 0.09 0.71
C -0.50 -1.12 -0.75
H 0.04 1.18 2.80
C 0.80 0.64 2.22
H 1.36 2.49 1.17
H -2.74 -0.75 0.46
C 0.20 -0.64 1.65
H -1.09 3.07 -0.46
C -2.42 1.37 -0.03
F -2.27 0.33 2.08